**Tautomeric equilibria, calculated (gas phase, 298.15 K, ±0.4 kcal/mol)**

| tautomer A | tautomer B | ΔH (A to B) (kcal/mol) | ΔG (A to B) (kcal/mol) | B at equilibrium (%) |
| --- | --- | --- | --- | --- |
| CC#CC(S)=CC(=O)O | CC#CC(=S)CC(=O)O | 5.1 | 4.5 | <1 |
| CC#CC(=S)C=C(O)O | CC#CC(=S)CC(=O)O | -2.6 | -3.8 | >99 |
| CC(O)=C1CCCC1F | CC(=O)C1CCCC1F | -8.5 | -8.9 | >99 |
| C=C(O)C1CCCC1F | CC(=O)C1CCCC1F | -11.5 | -12.2 | >99 |
| CCC(C)=C(O)N=[N+]=[N-] | CCC(C)C(=O)N=[N+]=[N-] | -20.1 | -19.5 | >99 |